Tautomeric equilibria, calculated (isolated molecules, 298.15 K, ±0.02 eV):

tautomer A: tautomer B, ΔH (A to B) (eV), ΔG (A to B) (eV), B at equilibrium (%)
- CC(=O)NCNC(=O)OC[N+](=O)[O-]: CC(O)=NCNC(=O)OC=[N+]([O-])O, 1.469, 1.396, <1
- CC(=O)NCNC(=O)OC[N+](=O)[O-]: C=C(O)NCN=C(O)OC[N+](=O)[O-], 1.926, 1.971, <1
- CC(=O)NCNC(=O)OC[N+](=O)[O-]: C=C(O)NCN=C(O)OC=[N+]([O-])O, 2.688, 2.739, <1
- CC(=O)NCNC(=O)OC[N+](=O)[O-]: C=C(O)NCNC(=O)OC[N+](=O)[O-], 1.192, 1.228, <1